# Reaction thermochemistry, computed (gas phase, 298.15 K, ±1.8 to 4 kJ/mol)

reaction	type	heat of reaction (kJ/mol)	ΔG (kJ/mol)	log10 K
CCc1cn(C)cn1 + nitric acid, O[N+](=O)[O-] -> CCc1ncn(C)c1[N+](=O)[O-] + water, O	nitration of the aromatic ring with nitric acid	-120.0	-110.4	19.3
CCc1cn(C)cn1 + chlorine, ClCl -> CC(Cl)c1cn(C)cn1 + hydrogen chloride, Cl	chlorination of a saturated carbon	-129.7	-126.1	22.1
CCc1cn(C)cn1 + chlorine, ClCl -> CCc1cn(C)c(Cl)n1 + hydrogen chloride, Cl	chlorination of the aromatic ring	-117.7	-116.3	20.4
CCc1cn(C)cn1 + nitric acid, O[N+](=O)[O-] -> CCc1cn(C)c([N+](=O)[O-])n1 + water, O	nitration of the aromatic ring with nitric acid	-107.5	-99.3	17.4
CCc1cn(C)cn1 + chlorine, ClCl -> Cn1cnc(CCCl)c1 + hydrogen chloride, Cl	chlorination of a saturated carbon	-123.7	-121.0	21.2
CCc1cn(C)cn1 + chlorine, ClCl -> CCc1ncn(C)c1Cl + hydrogen chloride, Cl	chlorination of the aromatic ring	-115.3	-112.5	19.7
O=C(O)C1C=C1 + bromine, BrBr -> O=C(O)C1C(Br)C1Br	addition of bromine to the C=C bond	-190.3	-141.8	24.8
O=C(O)C1C=C1 -> C1=CC1 + carbon dioxide, O=C=O	loss of carbon dioxide	-10.7	-52.0	9.1
O=C(O)C1C=C1 + methane, C -> CC1C=C1 + formic acid, O=CO	exchange of groups with methane	49.4	41.8	-7.3
O=C(O)C1C=C1 + hydrogen chloride, Cl -> O=C(O)C1CC1Cl	addition of hydrogen chloride to the C=C bond	-156.4	-110.1	19.3
O=C(O)C1C=C1 + hydrogen bromide, Br -> O=C(O)C1CC1Br	addition of hydrogen bromide to the C=C bond	-163.3	-116.9	20.5
O=C(O)C1C=C1 + methylamine, CN -> CNC(=O)C1C=C1 + water, O	condensation of the acid with methylamine	-25.1	-22.9	4.0
O=C(O)C1C=C1 + methanol, CO -> COC(=O)C1C=C1 + water, O	esterification with methanol	-17.4	-12.4	2.2
O=C(O)C1C=C1 + chlorine, ClCl -> O=C(O)C1(Cl)C=C1 + hydrogen chloride, Cl	chlorination of a saturated carbon	-117.4	-114.3	20.0
O=C(NCC(F)(F)F)c1cccc(F)c1 + chlorine, ClCl -> O=C(NCC(F)(F)F)c1cccc(F)c1Cl + hydrogen chloride, Cl	chlorination of the aromatic ring	-101.0	-97.7	17.1
O=C(NCC(F)(F)F)c1cccc(F)c1 + chlorine, ClCl -> O=C(NC(Cl)C(F)(F)F)c1cccc(F)c1 + hydrogen chloride, Cl	chlorination of a saturated carbon	-107.2	-103.8	18.2
O=C(NCC(F)(F)F)c1cccc(F)c1 + methane, C -> CCNC(=O)c1cccc(F)c1 + fluoroform, FC(F)F	exchange of groups with methane	28.6	19.9	-3.5
O=C(NCC(F)(F)F)c1cccc(F)c1 + nitric acid, O[N+](=O)[O-] -> O=C(NCC(F)(F)F)c1cc(F)ccc1[N+](=O)[O-] + water, O	nitration of the aromatic ring with nitric acid	-101.0	-94.2	16.5
O=C(NCC(F)(F)F)c1cccc(F)c1 + chlorine, ClCl -> O=C(NCC(F)(F)F)c1cc(F)ccc1Cl + hydrogen chloride, Cl	chlorination of the aromatic ring	-109.3	-105.5	18.5
O=C(NCC(F)(F)F)c1cccc(F)c1 + water, O -> NCC(F)(F)F + O=C(O)c1cccc(F)c1	hydrolysis of the C(=O)-N bond	11.2	4.1	-0.7
O=C(NCC(F)(F)F)c1cccc(F)c1 + methane, C -> CC(F)(F)F + CNC(=O)c1cccc(F)c1	exchange of groups with methane	2.3	-7.6	1.3
O=C(NCC(F)(F)F)c1cccc(F)c1 + nitric acid, O[N+](=O)[O-] -> O=C(NCC(F)(F)F)c1cc(F)cc([N+](=O)[O-])c1 + water, O	nitration of the aromatic ring with nitric acid	-117.2	-110.3	19.3
C=CC(CF)OC(C)=N + methane, C -> ethylene, C=C + CC(=N)OC(C)CF	exchange of groups with methane	12.4	9.4	-1.6
C=CC(CF)OC(C)=N + hydrogen chloride, Cl -> CC(=N)OC(CF)C(C)Cl	addition of hydrogen chloride to the C=C bond	-76.0	-30.1	5.3
C=CC(CF)OC(C)=N + water, O -> CC(=N)OC(CF)C(C)O	addition of water to the C=C bond	-61.4	-10.3	1.8
C=CC(CF)OC(C)=N + bromine, BrBr -> CC(=N)OC(CF)C(Br)CBr	addition of bromine to the C=C bond	-123.3	-73.9	12.9
C=CC(CF)OC(C)=N + 1,3-butadiene, C=CC=C -> CC(=N)OC(CF)C1CC=CCC1	Diels-Alder reaction with 1,3-butadiene	-172.7	-109.6	19.2
C=CC(CF)OC(C)=N + methane, C -> C=CC(C)OC(C)=N + fluoromethane, CF	exchange of groups with methane	17.9	13.3	-2.3
C=CC(CF)OC(C)=N + chlorine, ClCl -> C=CC(CF)OC(=N)CCl + hydrogen chloride, Cl	chlorination of a saturated carbon	-108.6	-105.4	18.5
C=CC(CF)OC(C)=N + hydrogen, [H][H] -> CCC(CF)OC(C)=N	hydrogenation of the C=C bond	-134.5	-98.0	17.2
COc1ccc(C(=O)C(=O)N(C)C)cc1 + nitric acid, O[N+](=O)[O-] -> COc1ccc(C(=O)C(=O)N(C)C)cc1[N+](=O)[O-] + water, O	nitration of the aromatic ring with nitric acid	-99.1	-93.1	16.3
COc1ccc(C(=O)C(=O)N(C)C)cc1 + chlorine, ClCl -> COc1ccc(C(=O)C(=O)N(C)C)cc1Cl + hydrogen chloride, Cl	chlorination of the aromatic ring	-113.4	-110.4	19.3
COc1ccc(C(=O)C(=O)N(C)C)cc1 + chlorine, ClCl -> COc1ccc(C(=O)C(=O)N(C)C)c(Cl)c1 + hydrogen chloride, Cl	chlorination of the aromatic ring	-108.9	-105.8	18.5
COc1ccc(C(=O)C(=O)N(C)C)cc1 + methane, C -> N,N-dimethylformamide, CN(C)C=O + COc1ccc(C(C)=O)cc1	exchange of groups with methane	4.8	-5.7	1.0
COc1ccc(C(=O)C(=O)N(C)C)cc1 + methanol, CO -> COc1ccc(C(O)(OC)C(=O)N(C)C)cc1	addition of methanol to the carbonyl group	-40.6	15.8	-2.8
COc1ccc(C(=O)C(=O)N(C)C)cc1 + chlorine, ClCl -> COc1ccc(C(=O)C(=O)N(C)CCl)cc1 + hydrogen chloride, Cl	chlorination of a saturated carbon	-126.1	-122.5	21.5
COc1ccc(C(=O)C(=O)N(C)C)cc1 + chlorine, ClCl -> CN(C)C(=O)C(=O)c1ccc(OCCl)cc1 + hydrogen chloride, Cl	chlorination of a saturated carbon	-123.7	-120.3	21.1
COc1ccc(C(=O)C(=O)N(C)C)cc1 + water, O -> dimethylamine, CNC + COc1ccc(C(=O)C(=O)O)cc1	hydrolysis of the C(=O)-N bond	32.8	30.0	-5.3
C=Cc1cnc(O)cn1 + hydrogen, [H][H] -> CCc1cnc(O)cn1	hydrogenation of the C=C bond	-118.4	-83.7	14.7
C=Cc1cnc(O)cn1 + nitric acid, O[N+](=O)[O-] -> C=Cc1ncc(O)nc1[N+](=O)[O-] + water, O	nitration of the aromatic ring with nitric acid	-100.0	-95.3	16.7
C=Cc1cnc(O)cn1 + hydrogen bromide, Br -> CC(Br)c1cnc(O)cn1	addition of hydrogen bromide to the C=C bond	-65.5	-21.2	3.7
C=Cc1cnc(O)cn1 + 1,3-butadiene, C=CC=C -> Oc1cnc(C2CC=CCC2)cn1	Diels-Alder reaction with 1,3-butadiene	-158.5	-97.7	17.1
C=Cc1cnc(O)cn1 + water, O -> CC(O)c1cnc(O)cn1	addition of water to the C=C bond	-42.3	4.6	-0.8
C=Cc1cnc(O)cn1 + hydrogen chloride, Cl -> Oc1cnc(CCCl)cn1	addition of hydrogen chloride to the C=C bond	-54.8	-11.0	1.9
C=Cc1cnc(O)cn1 + water, O -> OCCc1cnc(O)cn1	addition of water to the C=C bond	-34.9	12.9	-2.3